Electron affinities of radicals (calculated, gas phase, 298.15 K, from a machine-learned potential, ±2 kJ/mol):

radical	anion	electron affinity (kJ/mol)
CC[C](O)C(N)=O	CC[C-](O)C(N)=O	95.4
C=CCC1=CC[CH]S1(=O)=O	C=CCC1=CC[CH-]S1(=O)=O	175.7
NC(=O)N1CC[C](C(=O)O)CC1	NC(=O)N1CC[C-](C(=O)O)CC1	181.7
CC[N]c1cccc(C(N)=O)c1	CC[N-]c1cccc(C(N)=O)c1	189.4
CS(=O)[C]1NC(=O)C1c1ccc(Cl)cc1	CS(=O)[C-]1NC(=O)C1c1ccc(Cl)cc1	209.1
CS(=O)(=O)[CH]NS(C)(=O)=O	CS(=O)(=O)[CH-]NS(C)(=O)=O	237.2
[CH2]S(=O)C1NC(=O)C1c1ccc(Cl)cc1	[CH2-]S(=O)C1NC(=O)C1c1ccc(Cl)cc1	247.3
CCC([O])C(N)=O	CCC([O-])C(N)=O	251.9
CS(=O)C1NC(=O)[C]1c1ccc(Cl)cc1	CS(=O)C1NC(=O)[C-]1c1ccc(Cl)cc1	254.2
[CH2]S(=O)(=O)NCS(C)(=O)=O	[CH2-]S(=O)(=O)NCS(C)(=O)=O	265.4
O=C1C=CC=C[C]1C(F)F	O=c1cccc[c-]1C(F)F	267.2
[NH]C(=O)N1CCC(C(=O)O)CC1	[NH-]C(=O)N1CCC(C(=O)O)CC1	267.8
[CH2]S(=O)(=O)CNS(C)(=O)=O	[CH2-]S(=O)(=O)CNS(C)(=O)=O	281.0
CCNc1cccc(C([NH])=O)c1	CCNc1cccc(C([NH-])=O)c1	284.0
CCC(O)C([NH])=O	CCC(O)C([NH-])=O	320.5
C1=Nc2cnccc2[N]1	c1cc2[n-]cnc2cn1	337.4
NC(=O)N1CCC(C([O])=O)CC1	NC(=O)N1CCC(C(=O)[O-])CC1	356.9
CS(=O)(=O)C[N]S(C)(=O)=O	CS(=O)(=O)C[N-]S(C)(=O)=O	363.4
CS(=O)C1[N]C(=O)C1c1ccc(Cl)cc1	CS(=O)C1[N-]C(=O)C1c1ccc(Cl)cc1	364.1